# Deprotonation enthalpies, computed (isolated molecules, 298.15 K, ±0.5 kcal/mol)

## C=COCC(=C)N

| ion formed | atom | deprotonation enthalpy (kcal/mol) |
| --- | --- | --- |
| C=COCC(=C)[NH-] | N | 369.3 |

## O=CC1CCN(C=O)C1

| ion formed | atom | deprotonation enthalpy (kcal/mol) |
| --- | --- | --- |
| O=C[C-]1CCN(C=O)C1 | C | 352.5 |